Calculated positions (Å) and forces (eV/Å, ±0.009), distorted molecules. Atoms in the order of the SMILES, hydrogens last

**CN(C)CC(=O)OCCF**

Energy above the relaxed shape: 2.228 eV

22
positions, forces
C 1.081 -2.444 -0.716 4.459 -2.045 0.179
N 1.793 -1.329 -0.058 -2.309 0.582 -1.755
C 1.707 -1.486 1.358 0.080 0.483 1.887
C 1.151 -0.025 -0.554 3.250 -2.474 -1.483
C -0.284 0.211 -0.335 11.021 9.761 -7.374
O -1.027 -0.412 0.119 -11.380 -9.021 6.935
O -0.490 1.470 -0.949 -2.465 -0.608 1.440
C -1.905 1.862 -0.734 2.140 1.237 1.639
C -2.217 2.397 0.691 3.716 2.583 -3.344
F -1.459 3.664 0.853 -0.990 -1.781 -0.155
H 1.238 -2.386 -1.795 -0.312 0.125 0.063
H 1.692 -3.417 -0.388 -1.423 1.824 -0.677
H 0.090 -2.591 -0.447 -1.951 -0.028 0.481
H 2.281 -2.414 1.706 -0.968 1.288 -0.517
H 2.193 -0.583 1.770 0.062 -0.536 0.230
H 0.653 -1.447 1.794 1.065 -0.544 -0.555
H 1.763 0.762 -0.175 0.110 0.751 0.423
H 1.373 -0.023 -1.684 -0.598 0.072 1.617
H -2.569 1.092 -0.927 -1.053 -1.836 -0.487
H -2.016 2.609 -1.451 -0.471 1.380 -0.963
H -3.193 2.700 0.766 -2.409 0.232 0.433
H -1.823 1.758 1.387 0.430 -1.448 1.982

**CC#C/C=N/C(=O)CNC(C)=O**

Energy above the relaxed shape: 1.722 eV

22
positions, forces
C 2.441 -2.079 -5.017 -0.045 0.005 -0.013
C 2.117 -1.542 -3.703 0.003 0.008 0.015
C 1.823 -1.087 -2.623 0.005 -0.009 -0.014
C 1.537 -0.581 -1.325 -0.057 0.020 -0.020
N 0.466 0.080 -1.081 0.062 -0.015 -0.028
C 0.350 0.559 0.241 -0.068 -0.022 -0.021
O 1.267 1.031 0.873 0.025 0.007 0.014
C -1.059 0.486 0.760 0.168 -0.175 0.073
N -1.103 0.963 2.112 0.290 -0.684 -0.928
C -2.254 0.922 2.825 0.869 0.785 -2.397
C -2.047 1.697 4.018 -4.277 -4.726 4.600
O -3.283 0.467 2.353 -0.003 -0.038 0.588
H 1.898 -3.008 -5.185 0.010 0.006 0.002
H 3.506 -2.282 -5.100 0.018 -0.002 0.000
H 2.156 -1.373 -5.796 0.012 -0.010 0.011
H 2.266 -0.779 -0.540 0.019 -0.002 0.021
H -1.700 1.071 0.097 -0.018 0.026 0.012
H -1.416 -0.543 0.689 0.005 -0.017 -0.040
H -0.252 1.341 2.494 -0.040 0.037 -0.061
H -2.637 0.771 4.906 1.450 2.294 -2.105
H -1.167 1.703 4.541 2.483 0.657 0.372
H -2.772 2.399 4.256 -0.909 1.857 -0.081